Enthalpies of isomers of C15H22N4O4S (calculated, isolated molecules, 298.15 K, machine-learned potential, ±0.015 eV):

isomer	ΔH relative to the lowest isomer listed (eV)
COC(=O)c1nsnc1NCCC(=O)[C@H]1CC[C@@H]2OCCC[C@H]2N1	0.000
COC(=O)c1nsnc1NCCC(=O)[C@H]1CC[C@H]2OCCC[C@@H]2N1	0.265
COC(=O)c1nsnc1NCCC(=O)[C@H]1CC[C@H]2OCCC[C@H]2N1	0.269
COC(=O)c1nsnc1NCCC(=O)[C@H]1CC[C@@H]2OCCC[C@@H]2N1	0.336